Reaction enthalpies from bond strengths, calculated (isolated molecules, 298.15 K, bond dissociation enthalpies in kcal/mol, from a machine-learned potential, ±0.5 kcal/mol)

C=CCC(O)CC=O + hydrogen fluoride, F → C=CCF + O=CCCO; broken C-C in C=CCC(O)CC=O 72.5, F-H in hydrogen fluoride, F 136.3; formed C-F in C=CCF 97.3, C-H in O=CCCO 95.0; ΔH 208.8 - 192.3 = 16.5 kcal/mol

C=CCC(O)CF + hydrogen fluoride, F → OC(CF)CF + ethylene, C=C; broken C-C in C=CCC(O)CF 101.2, F-H in hydrogen fluoride, F 136.3; formed C-F in OC(CF)CF 112.3, C-H in ethylene, C=C 110.5; ΔH 237.5 - 222.8 = 14.7 kcal/mol

C=CCCC(O)O + hydrogen, [H][H] → water, O + C=CCCCO; broken O-C in C=CCCC(O)O 99.8, H-H in hydrogen, [H][H] 104.1; formed O-H in water, O 118.6, C-H in C=CCCCO 94.5; ΔH 203.9 - 213.1 = -9.2 kcal/mol